Dissociation curves of C/C=C/F and uracil, O=c1cc[nH]c(=O)[nH]1, F···H, calculated (isolated molecules, molecules kept rigid in the shapes that they have in contact, zero with the same shapes far apart, ±0.004 eV):

| distance (Å) | interaction energy (eV) |
| --- | --- |
| 1.56 | -0.090 |
| 1.76 | -0.267 |
| 1.96 | -0.304 |
| 2.16 | -0.285 |
| 2.36 | -0.248 |
| 2.66 | -0.190 |
| 2.96 | -0.144 |
| 3.46 | -0.092 |
| 3.96 | -0.061 |
| 4.96 | -0.031 |
| 5.96 | -0.018 |
| 7.96 | -0.008 |